## Calculated geometry and vibrations (gas phase, Å, at the energy minimum)

### CCO[C@H]1[C@H]2CN(C(N)=O)CC[C@H]2O[C@H]1C(F)F, C11H18F2N2O3

36
CCO[C@H]1[C@H]2CN(C(N)=O)CC[C@H]2O[C@H]1C(F)F C11H18F2N2O3
C 0.4251 2.2956 3.4356
C -0.4767 -1.0396 0.1914
H -2.3211 2.8381 0.2392
H 1.6779 -4.7902 -0.5020
H 1.6964 0.9397 -1.6358
C 0.0874 1.4229 0.4673
H -0.5066 -1.3472 1.2309
H 0.9512 2.0418 0.7281
H 0.5165 0.2777 2.6599
N -0.1787 -2.2030 -0.6325
O 1.2028 -2.9871 1.0054
H -1.4618 -0.6785 -0.0932
C 0.7589 -3.0727 -0.1280
H -0.1439 -2.7772 -2.6615
F -2.5090 2.9727 -1.7417
H -1.2278 -1.4596 -2.2466
C -0.2419 -1.8820 -2.0541
C -2.0782 2.2730 -0.6573
O -0.3462 1.1398 -1.8599
H 0.7436 -0.5434 -3.4437
O -0.8226 1.3934 1.5411
H 0.8418 2.0249 4.4052
H 1.8191 -1.3449 -2.2953
N 1.1893 -4.0635 -0.9969
H -0.3182 3.0767 3.5836
H 1.2340 2.6982 2.8275
C 0.8417 -0.8713 -2.4082
H -1.0178 0.7000 3.4157
C -0.2130 1.0818 2.7908
F -2.7776 1.1144 -0.6376
C 0.7850 0.3424 -1.5030
C -0.5889 2.0294 -0.7893
C 0.5749 0.0508 -0.0173
H 1.5080 -0.2526 0.4582
H -0.1469 3.0070 -1.0100
H 0.5233 -4.4074 -1.6661

Harmonic vibrations (cm^-1): 41, 47, 69, 73, 76, 91, 103, 133, 152, 172, 200, 244, 264, 316, 332, 351, 388, 410, 412, 449, 459, 493, 516, 545, 570, 597, 617, 626, 704, 711, 777, 792, 805, 823, 826, 848, 891, 913, 939, 962, 988, 1010, 1051, 1056, 1069, 1084, 1111, 1118, 1123, 1134, 1154, 1161, 1170, 1202, 1205, 1218, 1249, 1262, 1294, 1317, 1328, 1332, 1343, 1350, 1356, 1375, 1384, 1392, 1395, 1407, 1416, 1425, 1426, 1429, 1446, 1464, 1477, 1485, 1498, 1503, 1520, 1521, 1632, 1747, 2980, 3008, 3027, 3032, 3045, 3047, 3072, 3082, 3100, 3102, 3109, 3123, 3128, 3132, 3132, 3167, 3582, 3696
Zero-point energy: 190.0 kcal/mol
Entropy at 298.15 K (vibrations below 60 cm^-1 counted as 60): 557.1 J/(mol K)
Rotational constants (GHz): 0.574, 0.323, 0.242

### CCO[C@H]1[C@@H]2CNC[C@H](NC(C)=O)[C@H]21, C10H18N2O2

32
CCO[C@H]1[C@@H]2CNC[C@H](NC(C)=O)[C@H]21 C10H18N2O2
H 1.4977 0.2628 0.3411
C -0.2561 2.0875 -0.7579
H -1.1583 1.3346 2.3754
H -0.6690 -2.8524 -2.1967
C 0.5058 -1.4709 -0.3808
H -0.3734 2.5245 4.0777
H -1.0761 2.0200 -1.4740
C 0.6553 2.2216 2.1805
H -2.0146 -4.9004 -1.6790
C -0.6829 -3.2926 -1.1946
H -0.2879 3.0803 -0.3153
H -2.8195 -3.4452 -1.0792
C 0.6126 2.6333 3.6314
C 0.4013 -0.3549 -1.4038
H -1.5269 0.6178 0.2637
H 0.2025 -3.9299 -1.0975
H 1.3225 2.0210 4.1843
H 2.3148 0.4383 -2.0764
H 1.4444 -2.0008 -0.2388
O 1.6246 2.4620 1.4735
N -0.4392 1.5722 1.7176
N 1.0052 1.9770 -1.4940
C -0.5153 1.0066 0.3755
H -1.9543 -4.5003 0.0424
C 1.2487 0.6556 -2.1378
C 0.4961 -0.0588 0.0783
C -1.9458 -4.0833 -0.9625
H 0.9754 0.7113 -3.1922
H 1.7443 2.1652 -0.8292
H -0.6411 -0.3164 -1.7120
H 0.9343 3.6683 3.7071
O -0.6250 -2.2541 -0.2267

Harmonic vibrations (cm^-1): 45, 57, 64, 79, 87, 105, 122, 184, 215, 247, 269, 287, 320, 344, 358, 422, 433, 482, 508, 539, 595, 626, 652, 718, 758, 812, 823, 850, 864, 904, 916, 955, 978, 999, 1006, 1036, 1060, 1063, 1090, 1094, 1123, 1144, 1156, 1166, 1183, 1193, 1198, 1229, 1251, 1277, 1293, 1305, 1316, 1338, 1353, 1356, 1368, 1400, 1406, 1422, 1442, 1479, 1480, 1493, 1495, 1498, 1505, 1509, 1510, 1534, 1555, 1729, 2999, 3036, 3043, 3049, 3050, 3057, 3084, 3088, 3100, 3105, 3123, 3131, 3136, 3137, 3144, 3153, 3537, 3657
Zero-point energy: 176.3 kcal/mol
Entropy at 298.15 K (vibrations below 60 cm^-1 counted as 60): 510.1 J/(mol K)
Rotational constants (GHz): 1.136, 0.384, 0.319